# Reaction enthalpies from bond strengths (calculated, gas phase, 298.15 K, bond dissociation enthalpies in kcal/mol, machine-learned potential, ±0.5 kcal/mol)

O=[N+]([O-])CC=CCO + hydrogen chloride, Cl -> OCCl + C=CC[N+](=O)[O-]; broken C-C in O=[N+]([O-])CC=CCO 98.9, Cl-H in hydrogen chloride, Cl 103.0; formed C-Cl in OCCl 83.2, C-H in C=CC[N+](=O)[O-] 111.8; ΔH 201.9 - 195.0 = 6.9 kcal/mol

O=[N+]([O-])CC=CO + water, O -> hydrogen peroxide, OO + C=CC[N+](=O)[O-]; broken O-C in O=[N+]([O-])CC=CO 113.0, O-H in water, O 118.6; formed O-O in hydrogen peroxide, OO 50.1, C-H in C=CC[N+](=O)[O-] 111.8; ΔH 231.6 - 161.9 = 69.7 kcal/mol